## Enthalpies of homolysis (computed, isolated molecules, 298.15 K, ±0.02 eV)

### NC(F)C(=O)NCCl

| bond | radicals formed | enthalpy of homolysis (eV) |
| --- | --- | --- |
| C-Cl | [CH2]NC(=O)C(N)F + [Cl] | 3.360 |
| C-C | N[CH]F + O=[C]NCCl | 3.753 |
| C-H | N[C](F)C(=O)NCCl + [H] | 3.774 |
| C-N | [NH2] + O=C([CH]F)NCCl | 3.811 |
| C-H | NC(F)C(=O)N[CH]Cl + [H] | 4.107 |
| C-N | [NH]C(=O)C(N)F + [CH2]Cl | 4.158 |
| C-N | NC(F)[C]=O + [NH]CCl | 4.238 |
| C-F | N[CH]C(=O)NCCl + [F] | 4.325 |
| N-H | [NH]C(F)C(=O)NCCl + [H] | 4.434 |
| N-H | NC(F)C(=O)[N]CCl + [H] | 4.819 |

### NC(F)C(=O)NCO

| bond | radicals formed | enthalpy of homolysis (eV) |
| --- | --- | --- |
| C-C | N[CH]F + O=[C]NCO | 3.766 |
| C-H | N[C](F)C(=O)NCO + [H] | 3.802 |
| C-N | [NH2] + O=C([CH]F)NCO | 3.823 |
| C-O | [CH2]NC(=O)C(N)F + [OH] | 4.009 |
| C-H | NC(F)C(=O)N[CH]O + [H] | 4.022 |
| C-N | [NH]C(=O)C(N)F + [CH2]O | 4.313 |
| C-N | NC(F)[C]=O + [NH]CO | 4.322 |
| N-H | [NH]C(F)C(=O)NCO + [H] | 4.439 |
| C-F | N[CH]C(=O)NCO + [F] | 4.459 |
| O-H | NC(F)C(=O)NC[O] + [H] | 4.673 |
| N-H | NC(F)C(=O)[N]CO + [H] | 4.780 |

### NC(F)C(=O)NCS

| bond | radicals formed | enthalpy of homolysis (eV) |
| --- | --- | --- |
| C-S | [CH2]NC(=O)C(N)F + [SH] | 2.978 |
| C-C | N[CH]F + O=[C]NCS | 3.763 |
| C-H | N[C](F)C(=O)NCS + [H] | 3.807 |
| C-N | [NH2] + O=C([CH]F)NCS | 3.826 |
| S-H | NC(F)C(=O)NC[S] + [H] | 3.838 |
| C-N | [NH]C(=O)C(N)F + [CH2]S | 3.988 |
| C-H | NC(F)C(=O)N[CH]S + [H] | 3.996 |
| C-N | NC(F)[C]=O + [NH]CS | 4.276 |
| N-H | [NH]C(F)C(=O)NCS + [H] | 4.438 |
| C-F | N[CH]C(=O)NCS + [F] | 4.483 |
| N-H | NC(F)C(=O)[N]CS + [H] | 4.722 |